Deprotonation enthalpy by substituent, calculated (gas phase, 298.15 K, machine-learned potential, ±0.5 kcal/mol)

| substituent | molecule | product | deprotonation enthalpy (kcal/mol) |
| --- | --- | --- | --- |
| vinyl | C=CCC(=O)CP(=O)(OC)OC | C=C[CH-]C(=O)CP(=O)(OC)OC | 343.9 |
| mercapto | COP(=O)(CC(=O)CS)OC | COP(=O)(CC(=O)[CH-]S)OC | 348.2 |
| methylthio | COP(=O)(CC(=O)CSC)OC | COP(=O)(CC(=O)[CH-]SC)OC | 348.8 |
| acetamido | COP(=O)(CC(=O)CNC(C)=O)OC | COP(=O)(CC(=O)[CH-]NC(C)=O)OC | 349.7 |
| benzyl | COP(=O)(CC(=O)CCc1ccccc1)OC | COP(=O)(CC(=O)[CH-]Cc1ccccc1)OC | 351.6 |
| tert-butyl | COP(=O)(CC(=O)CC(C)(C)C)OC | COP(=O)(CC(=O)[CH-]C(C)(C)C)OC | 355.1 |
| cyclopropyl | COP(=O)(CC(=O)CC1CC1)OC | COP(=O)(CC(=O)[CH-]C1CC1)OC | 355.6 |
| H | COP(=O)(CC(C)=O)OC | [CH2-]C(=O)CP(=O)(OC)OC | 359.0 |

| substituent | molecule | product | deprotonation enthalpy (kcal/mol) |
| --- | --- | --- | --- |
| nitro | CCCC(=O)C[N+](=O)[O-] | CCCC(=O)[CH-][N+](=O)[O-] | 331.9 |
| cyano | CCCC(=O)CC#N | CCCC(=O)[CH-]C#N | 337.0 |
| methylsulfonyl | CCCC(=O)CS(C)(=O)=O | CCCC(=O)[CH-]S(C)(=O)=O | 339.2 |
| acetyl | CCCC(=O)CC(C)=O | CCCC(=O)[CH-]C(C)=O | 340.7 |
| vinyl | C=CCC(=O)CCC | C=C[CH-]C(=O)CCC | 351.6 |
| mercapto | CCCC(=O)CS | CCCC(=O)[CH-]S | 354.8 |
| chloro | CCCC(=O)CCl | CCCC(=O)[CH-]Cl | 355.7 |
| methylthio | CCCC(=O)CSC | CCCC(=O)[CH-]SC | 356.4 |
| methoxy | CCCC(=O)COC | CCCC(=O)[CH-]OC | 363.8 |
| fluoro | CCCC(=O)CF | CCCC(=O)[CH-]F | 364.3 |
| isopropyl | CCCC(=O)CC(C)C | CCCC(=O)[CH-]C(C)C | 364.3 |
| ethyl | CCCC(=O)CCC | CC[CH-]C(=O)CCC | 365.5 |